Calculated tautomeric equilibria (isolated molecules, 298.15 K, from a machine-learned potential, ±2 kJ/mol)

tautomer A: tautomer B | ΔH (A to B) (kJ/mol) | ΔG (A to B) (kJ/mol)
C#Cc1cccc(C(=O)C=CO)c1: C#Cc1cccc(C(=O)CC=O)c1 | 19.9 | 15.6
C#Cc1cccc(C(O)=CC=O)c1: C#Cc1cccc(C(=O)CC=O)c1 | 18.0 | 13.3